A distorted molecule: computed forces (eV/Å, ±0.009) and positions (Å); atoms in the order of the SMILES, hydrogens last

**C=C(C)CC[S@@](C)=O**

Energy above the relaxed shape: 2.839 eV

20
forces, positions
C -2.556 0.555 -3.722 0.827 2.140 -0.191
C 1.616 4.305 -0.221 -0.114 1.426 -0.939
C -4.562 -7.180 3.375 -0.772 2.270 -2.118
C -0.750 3.643 7.297 -0.545 0.020 -0.737
C 0.489 2.714 0.024 0.290 -0.657 0.371
S 0.648 -0.937 2.827 -0.322 -2.306 0.488
C -3.481 -1.377 -2.545 0.694 -2.723 2.041
O -0.200 0.334 -0.702 -1.696 -2.291 1.058
H 1.171 -0.423 1.670 1.474 1.628 0.429
H -0.012 -2.010 0.956 1.000 3.228 -0.537
H 0.410 0.549 -0.598 -0.749 1.595 -2.968
H 0.651 2.705 -0.204 -0.541 3.246 -2.249
H 2.922 1.808 -1.278 -1.996 1.979 -1.761
H 0.687 -4.159 -6.841 -0.428 -0.490 -1.515
H 0.318 0.455 -0.545 -1.590 -0.084 -0.375
H -0.404 -0.885 0.013 1.356 -0.558 0.080
H -0.409 -1.364 -0.572 0.240 0.015 1.286
H 3.902 -0.550 -0.807 1.639 -2.576 1.752
H 0.672 -0.720 -0.176 0.275 -3.655 2.372
H -1.111 2.537 2.050 0.482 -2.047 2.759